**Electron affinities of radicals (calculated, isolated molecules, 298.15 K, from a machine-learned potential, ±0.8 kcal/mol)**

radical: anion; electron affinity (kcal/mol)
CCC1C[C](S(=O)(=O)Nc2cccs2)C(CSc2ccccc2)S1: CCC1C[C-](S(=O)(=O)Nc2cccs2)C(CSc2ccccc2)S1; 54.4
CCC1CC(S(=O)(=O)[N]c2cccs2)C(CSc2ccccc2)S1: CCC1CC(S(=O)(=O)[N-]c2cccs2)C(CSc2ccccc2)S1; 74.1